**Proton affinities, calculated (isolated molecules, 298.15 K, ±1.9 kJ/mol)**

**C=NC(=O)CS(C)(=O)=O**

ion formed	atom	proton affinity (kJ/mol)
C=[NH+]C(=O)CS(C)(=O)=O	N	865.4
C=NC(=[OH+])CS(C)(=O)=O	O	820.2

**COC1CNC1=O**

ion formed	atom	proton affinity (kJ/mol)
COC1CNC1=[OH+]	O	860.8
C[OH+]C1CNC1=O	O	776.9